**Geometry, calculated (isolated molecules, Å, at the energy minimum)**

C=C(C)/C(C)=C\c1cccs1, C10H12S:

23
C=C(C)/C(C)=C\c1cccs1 C10H12S
C -0.63 -1.23 0.13
H -0.99 -3.19 -0.68
C 0.39 -0.36 -2.02
C 2.30 2.30 2.05
C -0.82 -0.48 -1.14
H -2.87 -0.10 -0.84
H -1.05 -3.12 1.09
C -1.29 -2.58 0.17
H -2.38 -2.47 0.11
H 1.21 0.13 -1.50
C 0.55 1.69 0.65
H 0.16 0.20 -2.93
H 1.41 3.73 0.69
H -0.22 1.83 -0.09
H 0.22 -1.46 2.01
C 0.77 0.50 1.29
S 2.05 0.65 2.43
H -2.15 0.53 -2.43
C 0.10 -0.80 1.16
H 0.74 -1.36 -2.31
C 1.43 2.72 1.08
C -2.01 0.01 -1.49
H 3.07 2.87 2.55

Rotational constants (GHz): 1.817, 0.612, 0.511

C=C[C@@H](OC/C=C/C(C)(C)C)C(N)=O, C11H19NO2:

33
C=C[C@@H](OC/C=C/C(C)(C)C)C(N)=O C11H19NO2
C -0.83 -2.28 -2.93
H 1.55 0.23 -1.10
C -0.31 0.27 3.26
H -2.68 -0.27 -3.05
C -0.75 -0.89 -2.28
H 1.59 -0.22 3.79
H -2.76 -1.00 -1.44
C 0.25 2.46 2.30
N 0.62 -0.35 4.01
O 1.53 0.54 1.67
C -2.17 -0.35 -2.09
H -0.45 0.12 -4.16
H 0.16 -2.70 -3.08
H -1.39 -2.97 -2.29
H -0.69 2.86 2.66
C 0.99 -0.45 -0.47
H 2.25 2.83 1.80
H 0.11 1.04 -2.77
C 0.04 0.04 -3.19
H 0.35 -0.73 4.90
C -0.12 -1.04 -0.92
C 1.51 -0.67 0.91
H 1.26 4.29 2.37
C 1.32 3.24 2.15
H -2.14 0.65 -1.64
H -0.66 -1.71 -0.25
H -0.48 0.78 1.22
O -1.50 0.28 3.52
H 2.55 -0.99 0.89
H 1.05 -0.33 -3.35
H 0.92 -1.43 1.43
C 0.24 0.98 2.02
H -1.34 -2.22 -3.89

Rotational constants (GHz): 1.062, 0.325, 0.309

C=CC[C@@H](C=C)S/C=C/[Si](C)(C)C, C11H20SSi:

33
C=CC[C@@H](C=C)S/C=C/[Si](C)(C)C C11H20SSi
H 1.29 3.76 1.11
H -0.53 -1.46 -2.14
H 2.13 -0.83 1.17
C -1.99 1.46 1.38
H -2.01 2.17 2.20
H 3.72 -2.63 -2.38
C -0.12 0.18 -0.93
H -3.41 -0.03 0.57
S -1.55 1.11 -1.36
H -1.19 0.74 1.57
H 0.54 0.69 -0.23
H -4.26 1.78 2.89
H -5.26 0.47 2.06
H -2.54 2.83 -0.18
C -1.68 2.22 0.09
H 2.26 -4.18 -0.17
C 0.43 3.11 1.15
C -0.46 3.09 0.16
H 0.77 -4.18 -1.11
C 0.18 -1.02 -1.45
H 0.32 2.48 2.03
H 2.26 -2.64 -3.36
H 3.63 -1.45 0.50
C -4.33 1.01 2.13
C 1.35 -3.61 -0.38
H 2.96 0.06 -0.11
C 2.70 -0.94 0.25
H 3.06 -1.11 -2.99
C 2.80 -2.09 -2.59
H 0.77 -3.55 0.54
C -3.31 0.74 1.33
H -0.31 3.72 -0.70
Si 1.76 -1.91 -1.04

Rotational constants (GHz): 0.889, 0.286, 0.265

C=CC[C@@H](C=C)S/C=C\[Si](C)(C)C, C11H20SSi:

33
C=CC[C@@H](C=C)S/C=C\[Si](C)(C)C C11H20SSi
H -1.22 1.16 -4.59
H 0.00 -1.75 -1.74
H -2.65 1.78 -3.78
H 3.55 1.98 1.16
H -1.44 -1.26 4.86
H -3.54 -1.03 -1.78
H 2.37 -0.64 3.52
C 3.63 0.99 0.73
H -2.60 -0.72 -0.32
H 0.17 0.47 4.30
H -2.67 0.17 -4.50
C 1.50 0.28 1.81
C -0.41 -1.36 -2.67
H -3.52 0.58 -1.05
C 2.70 0.06 0.96
H 1.51 1.29 2.22
C -2.91 -0.29 -1.27
H 2.78 -0.92 0.50
H -1.01 -2.14 -3.14
S -0.03 0.10 0.83
H 4.48 0.78 0.10
H -0.55 -2.46 3.77
C 1.43 -0.73 2.96
H 1.40 -1.75 2.55
Si -1.45 0.16 -2.34
C 0.20 1.40 -0.32
H 0.84 2.20 0.05
C 0.27 -0.52 3.88
C -0.38 1.47 -1.52
H -0.19 2.38 -2.08
H 0.42 -1.13 -3.34
C -0.62 -1.46 4.19
C -2.05 0.88 -3.95

Rotational constants (GHz): 0.914, 0.320, 0.266

CN(C)[C@@H](O)CC(=O)Cc1ccc(Cl)cc1, C12H16ClNO2:

32
CN(C)[C@@H](O)CC(=O)Cc1ccc(Cl)cc1 C12H16ClNO2
C -1.14 2.20 0.48
C 1.03 0.01 -0.42
H 0.59 2.67 -0.69
C -1.69 1.91 1.73
H 0.04 -0.04 -0.86
H -1.59 2.53 -1.59
H 2.45 -3.92 0.00
H 3.16 -2.32 -1.83
C -3.89 1.84 0.78
H 1.10 -4.46 -1.02
Cl -5.59 1.62 0.97
H -3.48 1.50 2.86
C 1.41 -3.71 -0.29
H 1.72 0.35 -1.19
H -4.03 2.21 -1.32
C 0.35 2.37 0.34
C -3.37 2.13 -0.47
C 1.04 1.06 0.66
H 1.90 -1.30 -2.56
H 0.72 3.13 1.03
O 2.80 -1.33 0.54
C -3.06 1.73 1.89
H 2.83 -0.72 1.28
H 0.78 -3.80 0.59
C 2.09 -2.25 -2.06
H 0.81 -1.61 0.95
H 1.83 -3.05 -2.76
N 1.25 -2.39 -0.88
O 1.54 0.88 1.75
C -2.00 2.30 -0.61
H -1.04 1.82 2.59
C 1.45 -1.36 0.10

Rotational constants (GHz): 0.814, 0.196, 0.179

CN(C)N1C[C@@H](C#N)CC1=O, C7H11N3O:

22
CN(C)N1C[C@@H](C#N)CC1=O C7H11N3O
C 0.12 0.82 -2.01
H -1.13 -2.20 1.46
H -0.76 0.44 -2.54
N -0.70 -0.11 1.43
H -0.05 -0.08 3.39
H -1.32 1.61 -0.55
N -0.22 -0.04 0.12
C 0.64 -0.94 -0.45
H 1.10 -1.08 -2.56
H -2.07 -1.17 2.58
O 0.97 -2.01 0.02
C -1.63 -1.23 1.58
H 0.98 -1.06 2.32
C 0.68 1.93 -2.77
C 0.39 -0.15 2.40
H -2.42 -1.13 0.85
H 1.03 0.71 2.25
N 1.13 2.81 -3.36
C 1.10 -0.34 -1.77
H 2.12 0.03 -1.64
C -0.31 1.22 -0.59
H 0.37 1.97 -0.17

Rotational constants (GHz): 2.359, 0.676, 0.602